Effects of one substituent (calculated, isolated molecules)

Length of the N:N bond

substituent: molecule, length of the N:N bond (Å)
- acetamido: CC(=O)Nc1ccc(C(C)=O)nn1, 1.324
- benzyl: CC(=O)c1ccc(Cc2ccccc2)nn1, 1.335
- chloro: CC(=O)c1ccc(Cl)nn1, 1.335
- methylsulfonyl: CC(=O)c1ccc(S(C)(=O)=O)nn1, 1.331
- carbamoyl: CC(=O)c1ccc(C(N)=O)nn1, 1.330
- formyl: CC(=O)c1ccc(C=O)nn1, 1.330
- hydroxy: CC(=O)c1ccc(O)nn1, 1.333
- methylthio: CSc1ccc(C(C)=O)nn1, 1.337

Length of the N:O bond

substituent: molecule, length of the N:O bond (Å)
- H: FC(F)(F)c1ccon1, 1.379
- hydroxymethyl: OCc1cc(C(F)(F)F)no1, 1.386
- nitro: O=[N+]([O-])c1cc(C(F)(F)F)no1, 1.379
- tert-butyl: CC(C)(C)c1cc(C(F)(F)F)no1, 1.384
- trifluoromethyl: FC(F)(F)c1cc(C(F)(F)F)on1, 1.378
- carboxy: O=C(O)c1cc(C(F)(F)F)no1, 1.373
- isopropyl: CC(C)c1cc(C(F)(F)F)no1, 1.383
- dimethylamino: CN(C)c1cc(C(F)(F)F)no1, 1.400